**Proton affinities of CC(=O)C1CCCCC1O, calculated (isolated molecules, 298.15 K, from a machine-learned potential, ±2 kJ/mol)**

ion formed	atom	proton affinity (kJ/mol)
CC(=[OH+])C1CCCCC1O	O	886.3